Calculated enthalpies of isomers (isolated molecules, 298.15 K)

C13H15N3O (±0.7 kcal/mol)

{"isomer": "O=C(Nc1nc2ccccc2[nH]1)C1CCCC1", "relative_enthalpy_kcal_per_mol": 0.0}
{"isomer": "CC(=O)NCc1nncc2c(C)c(C)ccc12", "relative_enthalpy_kcal_per_mol": 27.4}
{"isomer": "O[C@@H]([C@@H]1CCCc2cnccc21)n1cccn1", "relative_enthalpy_kcal_per_mol": 36.7}
{"isomer": "CC(=O)c1cc(N)cc2c(NN)c(C)ccc12", "relative_enthalpy_kcal_per_mol": 40.8}
{"isomer": "CC(C)(C)c1cc2cc(/C=N/O)cnc2cn1", "relative_enthalpy_kcal_per_mol": 56.3}
{"isomer": "C[C@@H](O)c1ccnnc1N(C)c1ccccc1", "relative_enthalpy_kcal_per_mol": 58.3}
{"isomer": "C=Cn1ncc(OC[C@@H](C)c2ccccc2)n1", "relative_enthalpy_kcal_per_mol": 69.0}
{"isomer": "C[C@@](N)(C/C=C/c1ccccc1)c1cnno1", "relative_enthalpy_kcal_per_mol": 75.1}

C11H12FNO (±0.2 kcal/mol)

{"isomer": "CC(=O)C[C@@H]1N[C@@H]1c1ccc(F)cc1", "relative_enthalpy_kcal_per_mol": 0.0}
{"isomer": "CC(=O)C[C@@H]1N[C@H]1c1ccc(F)cc1", "relative_enthalpy_kcal_per_mol": 1.9}

C7H11ClFNO3 (±0.2 kcal/mol)

{"isomer": "CO[C@@H]1C[C@@](F)(Cl)O[C@H]1NC(C)=O", "relative_enthalpy_kcal_per_mol": 0.0}
{"isomer": "CO[C@@H]1C[C@](F)(Cl)O[C@H]1NC(C)=O", "relative_enthalpy_kcal_per_mol": 0.3}
{"isomer": "CO[C@@H]1C[C@](F)(Cl)O[C@@H]1NC(C)=O", "relative_enthalpy_kcal_per_mol": 0.8}
{"isomer": "CO[C@@H]1C[C@@](F)(Cl)O[C@@H]1NC(C)=O", "relative_enthalpy_kcal_per_mol": 0.9}

C10H18N2O3 (±0.2 kcal/mol)

{"isomer": "C[C@@H]1[C@@H](CNC(=O)O)CC[C@]1(C)/C=N/O", "relative_enthalpy_kcal_per_mol": 0.0}
{"isomer": "C[C@@H]1[C@@H](CNC(=O)O)CC[C@@]1(C)/C=N/O", "relative_enthalpy_kcal_per_mol": 0.7}
{"isomer": "C[C@@H]1[C@H](CNC(=O)O)CC[C@]1(C)/C=N/O", "relative_enthalpy_kcal_per_mol": 2.7}
{"isomer": "C[C@@H]1[C@H](CNC(=O)O)CC[C@@]1(C)/C=N/O", "relative_enthalpy_kcal_per_mol": 2.8}